Deprotonation enthalpies (calculated, isolated molecules, 298.15 K, from a machine-learned potential, ±0.02 eV)

**CN(C)CC(=N)N**

| ion formed | atom | deprotonation enthalpy (eV) |
| --- | --- | --- |
| CN(C)CC(=N)[NH-] | N | 15.923 |

**COC(=O)CC(=N)N**

| ion formed | atom | deprotonation enthalpy (eV) |
| --- | --- | --- |
| COC(=O)[CH-]C(=N)N | C | 15.196 |
| COC(=O)CC(=N)[NH-] | N | 15.683 |

**COCC(=N)N**

| ion formed | atom | deprotonation enthalpy (eV) |
| --- | --- | --- |
| COCC(=N)[NH-] | N | 15.803 |

**COc1ccc(CC(=N)N)cc1**

| ion formed | atom | deprotonation enthalpy (eV) |
| --- | --- | --- |
| COc1ccc(CC(=N)[NH-])cc1 | N | 15.761 |

**CS(=O)(=O)CC(=N)N**

| ion formed | atom | deprotonation enthalpy (eV) |
| --- | --- | --- |
| CS(=O)(=O)[CH-]C(=N)N | C | 15.026 |
| CS(=O)(=O)CC(=N)[NH-] | N | 15.276 |
| [CH2-]S(=O)(=O)CC(=N)N | C | 15.523 |

**CSCC(=N)N**

| ion formed | atom | deprotonation enthalpy (eV) |
| --- | --- | --- |
| CSCC(=N)[NH-] | N | 15.748 |